## Computed effects of one substituent (gas phase, 298.15 K, ±0.5 kcal/mol)

### Bond dissociation enthalpy

{"substituent": "4-chlorophenyl", "molecule": "Clc1ccc(CCCc2cccs2)cc1", "product": "Clc1ccc([CH]CCc2cccs2)cc1 + [H]", "bond_dissociation_enthalpy_kcal_per_mol": 88.0}
{"substituent": "4-methoxyphenyl", "molecule": "COc1ccc(CCCc2cccs2)cc1", "product": "COc1ccc([CH]CCc2cccs2)cc1 + [H]", "bond_dissociation_enthalpy_kcal_per_mol": 88.7}
{"substituent": "formyl", "molecule": "O=CCCCc1cccs1", "product": "O=C[CH]CCc1cccs1 + [H]", "bond_dissociation_enthalpy_kcal_per_mol": 91.5}
{"substituent": "hydroxy", "molecule": "OCCCc1cccs1", "product": "O[CH]CCc1cccs1 + [H]", "bond_dissociation_enthalpy_kcal_per_mol": 94.7}
{"substituent": "H", "molecule": "CCCc1cccs1", "product": "[CH2]CCc1cccs1 + [H]", "bond_dissociation_enthalpy_kcal_per_mol": 101.5}

### Deprotonation enthalpy

{"substituent": "diazomethyl", "molecule": "[N-]=[N+]=CCC(=O)OCC(=O)O", "product": "[N-]=[N+]=CCC(=O)O[CH-]C(=O)O", "deprotonation_enthalpy_kcal_per_mol": 358.7}
{"substituent": "mercapto", "molecule": "O=C(O)COC(=O)CS", "product": "O=C(O)[CH-]OC(=O)CS", "deprotonation_enthalpy_kcal_per_mol": 359.0}
{"substituent": "ethynyl", "molecule": "C#CCC(=O)OCC(=O)O", "product": "C#CCC(=O)O[CH-]C(=O)O", "deprotonation_enthalpy_kcal_per_mol": 360.2}
{"substituent": "H", "molecule": "CC(=O)OCC(=O)O", "product": "CC(=O)O[CH-]C(=O)O", "deprotonation_enthalpy_kcal_per_mol": 363.1}
{"substituent": "ethyl", "molecule": "CCCC(=O)OCC(=O)O", "product": "CCCC(=O)O[CH-]C(=O)O", "deprotonation_enthalpy_kcal_per_mol": 363.3}

### Proton affinity

{"substituent": "2-thienyl", "molecule": "CCC(Cc1cccs1)(OC)OC", "product": "CCC(Cc1cccs1)(OC)[OH+]C", "proton_affinity_kcal_per_mol": 203.5}
{"substituent": "oxiranyl", "molecule": "CCC(CC1CO1)(OC)OC", "product": "CCC(CC1CO1)(OC)[OH+]C", "proton_affinity_kcal_per_mol": 209.7}
{"substituent": "acetyl", "molecule": "CCC(CC(C)=O)(OC)OC", "product": "CCC(CC(C)=O)(OC)[OH+]C", "proton_affinity_kcal_per_mol": 214.2}
{"substituent": "2-hydroxyethyl", "molecule": "CCC(CCCO)(OC)OC", "product": "CCC(CCCO)(OC)[OH+]C", "proton_affinity_kcal_per_mol": 217.0}
{"substituent": "2-oxopropyl", "molecule": "CCC(CCC(C)=O)(OC)OC", "product": "CCC(CCC(C)=O)(OC)[OH+]C", "proton_affinity_kcal_per_mol": 220.5}